# Reaction enthalpies from bond strengths, computed (isolated molecules, 298.15 K, bond dissociation enthalpies in kJ/mol, from a machine-learned potential, ±1.9 kJ/mol)

CC=COCF + Cl → FCOC=CCl + C; broken C-C in CC=COCF 431, Cl-H in Cl 431; formed C-Cl in FCOC=CCl 395, C-H in C 438; ΔH 862 - 833 = 29 kJ/mol

CC=COCOC + N → CC=COCN + CO; broken C-O in CC=COCOC 373, N-H in N 449; formed C-N in CC=COCN 373, O-H in CO 438; ΔH 822 - 811 = 11 kJ/mol